Reaction energies, calculated (isolated molecules, 298.15 K, ±0.03 eV)

reaction,type,ΔH (eV)
CCC(=O)NC[N+](=O)[O-] + ClCl → CCC(=O)NC(Cl)[N+](=O)[O-] + Cl,chlorination of a saturated carbon,-1.023
CSc1c[nH]c2cc(C(=O)O)ccc12 + O[N+](=O)[O-] → CSc1c([N+](=O)[O-])[nH]c2cc(C(=O)O)ccc12 + O,nitration of the aromatic ring with nitric acid,-1.152
NCC1OC1Cc1ccccc1 + ClCl → NCC1OC1Cc1ccc(Cl)cc1 + Cl,chlorination of the aromatic ring,-1.289